## Calculated proton affinities (isolated molecules, 298.15 K, machine-learned potential, ±0.5 kcal/mol)

### NC(=O)CC1CCCS1

ion formed: atom; proton affinity (kcal/mol)
- NC(=[OH+])CC1CCCS1: O; 220.3
- NC(=O)CC1CCC[SH+]1: S; 214.1

### NC(=O)Cn1ccnc1

- NC(=O)Cn1cc[nH+]c1: N; 231.1
- NC(=[OH+])Cn1ccnc1: O; 200.9